Computed positions (Å), relaxed molecules. Atoms in the order of the SMILES, hydrogens last

atom x y z
C1 1.979 0.262 -2.004
Si2 0.158 0.644 -2.153
C3 -0.548 -0.215 -3.656
C4 -0.097 2.487 -2.323
C5 -0.728 0.046 -0.629
C6 -0.121 -0.571 0.392
C7 -0.785 -1.054 1.653
O8 -2.197 -0.961 1.612
C9 -0.311 -0.261 2.838
C10 0.975 -0.663 3.500
C11 -0.338 -0.897 4.194
H12 2.516 0.622 -2.883
H13 2.419 0.742 -1.128
H14 2.159 -0.811 -1.924
H15 -1.618 -0.026 -3.749
H16 -0.067 0.139 -4.570
H17 -0.403 -1.294 -3.595
H18 0.397 2.870 -3.218
H19 0.306 3.020 -1.461
H20 -1.158 2.730 -2.399
H21 -1.799 0.216 -0.535
H22 0.952 -0.746 0.366
H23 -0.485 -2.099 1.814
H24 -2.498 -1.385 0.806
H25 -0.530 0.796 2.778
H26 1.619 0.117 3.873
H27 1.491 -1.527 3.104
H28 -0.583 -0.274 5.040
H29 -0.704 -1.912 4.253

Bonds of each atom but hydrogen, with their lengths:
C1: Si2 1.867, H12 1.091, H13 1.092, H14 1.091
Si2: C1 1.867, C3 1.870, C4 1.868, C5 1.861
C3: Si2 1.870, H15 1.091, H16 1.092, H17 1.090
C4: Si2 1.868, H18 1.092, H19 1.091, H20 1.091
C5: Si2 1.861, C6 1.338, H21 1.088
C6: C5 1.338, C7 1.505, H22 1.087
C7: C6 1.505, O8 1.416, C9 1.503, H23 1.099
O8: C7 1.416, H24 0.959
C9: C7 1.503, C10 1.501, C11 1.498, H25 1.081
C10: C9 1.501, C11 1.503, H26 1.078, H27 1.081
C11: C9 1.498, C10 1.503, H28 1.079, H29 1.081

Double bond: C5=C6

C7 [C@H]: H23, O8, C9 anticlockwise seen from C6
C5=C6 E: Si2 and C7 on opposite sides

SMILES: C[Si](C)(C)/C=C/[C@H](O)C1CC1


atom x y z
C1 -0.949 2.133 -1.516
C2 -1.268 1.010 -0.878
C3 -0.264 0.223 -0.112
O4 -0.140 -1.064 -0.772
C5 1.044 -1.674 -0.717
N6 2.027 -1.264 -0.025
C7 -0.722 -0.020 1.333
N8 0.284 -0.344 2.179
O9 -1.885 0.090 1.664
H10 -1.690 2.700 -2.060
H11 0.062 2.517 -1.503
H12 -2.280 0.630 -0.871
H13 0.711 0.708 -0.124
H14 1.029 -2.560 -1.345
H15 2.821 -1.877 -0.162
H16 1.186 -0.580 1.796
H17 0.035 -0.624 3.111

Bonds of each atom but hydrogen, with their lengths:
C1: C2 1.330, H10 1.080, H11 1.082
C2: C1 1.330, C3 1.488, H12 1.081
C3: C2 1.488, O4 1.452, C7 1.535, H13 1.089
O4: C3 1.452, C5 1.333
C5: O4 1.333, N6 1.270, H14 1.086
N6: C5 1.270, H15 1.012
C7: C3 1.535, N8 1.354, O9 1.214
N8: C7 1.354, H16 1.008, H17 1.005
O9: C7 1.214

Double bonds: C1=C2, C5=N6, C7=O9

C3 [C@H]: H13, O4, C7 anticlockwise seen from C2

SMILES: C=C[C@H](OC=N)C(N)=O